Heats of reaction, computed (isolated molecules, 298.15 K, ±0.6 kcal/mol)

reaction	type	heat of reaction (kcal/mol)
C1NCC2CCC2N1 + hydrogen, [H][H] → CC1CNCNC1C	opening of the four-membered ring with hydrogen	-37.5
C1NCC2CCC2N1 + hydrogen, [H][H] → CCC1CNCNC1	opening of the four-membered ring with hydrogen	-33.6
C1NCC2CCC2N1 + chlorine, ClCl → ClC1NCC2CCC2N1 + hydrogen chloride, Cl	chlorination of a saturated carbon	-36.9
C1NCC2CCC2N1 + chlorine, ClCl → ClC1NCNC2CCC12 + hydrogen chloride, Cl	chlorination of a saturated carbon	-36.2
CC(C)(C)CN=CCS + chlorine, ClCl → CC(C)(C)C(Cl)N=CCS + hydrogen chloride, Cl	chlorination of a saturated carbon	-32.0
CC(C)(C)CN=CCS + chlorine, ClCl → CC(C)(CCl)CN=CCS + hydrogen chloride, Cl	chlorination of a saturated carbon	-29.6
CC(C)(C)CN=CCS + methane, C → ethane, CC + CC(C)CN=CCS	exchange of groups with methane	5.7
CC(C)(C)CN=CCS + methane, C → isobutane, CC(C)C + CCN=CCS	exchange of groups with methane	5.7
CC(C)(C)CN=CCS + hydrogen, [H][H] → CC(C)(C)CNCCS	hydrogenation of the C=N bond	-19.8